Electron affinities of radicals (computed, isolated molecules, 298.15 K, ±2 kJ/mol)

radical	anion	electron affinity (kJ/mol)
[CH2]S(=O)(=O)c1cccc(Cl)n1	[CH2-]S(=O)(=O)c1cccc(Cl)n1	250.1
[CH2]S(=O)(=O)c1cccc(C=O)n1	[CH2-]S(=O)(=O)c1cccc(C=O)n1	257.2